## Reaction energies (calculated, gas phase, 298.15 K, ±2 to 5 kJ/mol)

reaction                                                                                                        type                                                 ΔH (kJ/mol)
C=CC1CC(OC)CN1 + hydrogen chloride (Cl) = COC1CNC(C(C)Cl)C1                                                     addition of hydrogen chloride to the C=C bond        -78.2
C=CC1CC(OC)CN1 + bromine (BrBr) = COC1CNC(C(Br)CBr)C1                                                           addition of bromine to the C=C bond                  -128.2
C=CC1CC(OC)CN1 + hydrogen bromide (Br) = COC1CNC(CCBr)C1                                                        addition of hydrogen bromide to the C=C bond         -72.9
C=CC1CC(OC)CN1 + hydrogen ([H][H]) = CCC1CC(OC)CN1                                                              hydrogenation of the C=C bond                        -126.8
C=CC1CC(OCc2cnccc2C(C)=O)C(N)N1 + chlorine (ClCl) = C=CC1NC(N)C(OCc2cnccc2C(C)=O)C1Cl + hydrogen chloride (Cl)  chlorination of a saturated carbon                   -120.2
C=CC1CC(OCc2cnccc2C(C)=O)C(N)N1 + hydrogen chloride (Cl) = CC(=O)c1ccncc1COC1CC(C(C)Cl)NC1N                     addition of hydrogen chloride to the C=C bond        -73.6
C=CC1CC(OCc2cnccc2C(C)=O)C(N)N1 + 1,3-butadiene (C=CC=C) = CC(=O)c1ccncc1COC1CC(C2CC=CCC2)NC1N                  Diels-Alder reaction with 1,3-butadiene              -158.7
C=CC1CC(OCc2cnccc2C(C)=O)C(N)N1 + methane (C) = C=CC1CC(OCc2cnccc2C=O)C(N)N1 + ethane (CC)                      exchange of groups with methane                      37.2
C=CC1CC1NN + water (O) = CC(O)C1CC1NN                                                                           addition of water to the C=C bond                    -54.2
C=CC1CC1NN + hydrogen bromide (Br) = CC(Br)C1CC1NN                                                              addition of hydrogen bromide to the C=C bond         -78.8
C=CC1CC1NN + hydrogen ([H][H]) = CCC1CC1NN                                                                      hydrogenation of the C=C bond                        -122.6
C=CC1CC1NN + hydrogen chloride (Cl) = CC(Cl)C1CC1NN                                                             addition of hydrogen chloride to the C=C bond        -68.9
C=CC1CC2CCC2S1 + hydrogen peroxide (OO) = C=CC1CC2CCC2S1=O + water (O)                                          oxidation of the sulfur atom with hydrogen peroxide  -212.1
C=CC1CC2CCC2S1 + chlorine (ClCl) = C=CC1SC2CCC2C1Cl + hydrogen chloride (Cl)                                    chlorination of a saturated carbon                   -127.5
C=CC1CC2CCC2S1 + water (O) = CC(O)C1CC2CCC2S1                                                                   addition of water to the C=C bond                    -57.0
C=CC1CC2CCC2S1 + water (O) = OCCC1CC2CCC2S1                                                                     addition of water to the C=C bond                    -36.4